Bond strengths of CSC(C)CCN(C)C (calculated, gas phase, 298.15 K, from a machine-learned potential, ±0.5 kcal/mol)

| bond | radicals formed | bond dissociation enthalpy (kcal/mol) |
| --- | --- | --- |
| C-H | [CH2]C(CCN(C)C)SC + hydrogen atom ([H]) | 100.5 |
| C-H | CSC(C)[CH]CN(C)C + hydrogen atom ([H]) | 97.4 |
| C-H | [CH2]N(C)CCC(C)SC + hydrogen atom ([H]) | 92.9 |
| C-H | [CH2]SC(C)CCN(C)C + hydrogen atom ([H]) | 92.6 |
| C-H | CS[C](C)CCN(C)C + hydrogen atom ([H]) | 92.4 |
| C-H | CSC(C)C[CH]N(C)C + hydrogen atom ([H]) | 91.7 |
| C-C | CS[CH]CCN(C)C + methyl radical ([CH3]) | 82.5 |
| C-C | C[CH]SC + [CH2]CN(C)C | 82.0 |
| C-C | [CH2]C(C)SC + [CH2]N(C)C | 80.1 |
| C-N | [CH2]CC(C)SC + C[N]C | 79.6 |
| C-N | C[N]CCC(C)SC + methyl radical ([CH3]) | 78.2 |
| C-S | C[S] + C[CH]CCN(C)C | 72.1 |
| C-S | methyl radical ([CH3]) + CC([S])CCN(C)C | 69.8 |